# Conformers of COC(=O)/C(=C\OC(C)=O)C1CC1 (calculated, gas phase, atoms numbered as in the SMILES, hydrogens last, from a machine-learned potential, ±0.004 eV)

| conformer | shape | relative energy (eV) |
| --- | --- | --- |
| 1 | C1-O2-C3-O4 0°; O2-C3-C5-C6 166°; C5-C6-O7-C8 177°; C6-O7-C8-C9 178°; C3-C5-C11-C12 -151° | 0.000 |
| 2 | C1-O2-C3-O4 1°; O2-C3-C5-C6 15°; C5-C6-O7-C8 -177°; C6-O7-C8-C9 -178°; C3-C5-C11-C12 84° | 0.005 |